**Conformers of ClCBC1CC1 (computed, isolated molecules, atoms numbered as in the SMILES, hydrogens last, ±0.4 kJ/mol)**

conformer	shape	relative energy (kJ/mol)
1	Cl1-C2-B3-C4 2°; C2-B3-C4-C5 145°	0.00
2	Cl1-C2-B3-C4 178°; C2-B3-C4-C5 -146°	5.21
3	Cl1-C2-B3-C4 -98°; C2-B3-C4-C5 -44°	5.54